Reaction enthalpies from bond strengths (calculated, gas phase, 298.15 K, bond dissociation enthalpies in kcal/mol, ±0.5 kcal/mol)

CC#CC(O)C=CCC(=O)O + [H][H] -> C=CCC(=O)O + CC#CCO
Broken: C-C in CC#CC(O)C=CCC(=O)O 85.9, H-H in [H][H] 104.1
Formed: C-H in C=CCC(=O)O 111.3, C-H in CC#CCO 83.7
ΔH = 190.0 - 195.0 = -5.0 kcal/mol

CC#CC(O)C=CCF + C -> CC(O)C=CCF + C#CC
Broken: C-C in CC#CC(O)C=CCF 103.6, C-H in C 104.7
Formed: C-C in CC(O)C=CCF 72.4, C-H in C#CC 133.4
ΔH = 208.3 - 205.8 = 2.5 kcal/mol

CC#CC=CC(O)S + OO -> OC(O)S + CC#CC=CO
Broken: C-C in CC#CC=CC(O)S 97.2, O-O in OO 50.1
Formed: C-O in OC(O)S 94.5, C-O in CC#CC=CO 114.9
ΔH = 147.3 - 209.4 = -62.1 kcal/mol

CC#CC=CC(O)c1ccc(C)cc1 + OO -> Cc1ccc(O)cc1 + CC#CC=CC(O)O
Broken: C-C in CC#CC=CC(O)c1ccc(C)cc1 81.1, O-O in OO 50.1
Formed: C-O in Cc1ccc(O)cc1 111.2, C-O in CC#CC=CC(O)O 80.3
ΔH = 131.2 - 191.5 = -60.3 kcal/mol